Computed conformers (isolated molecules, atoms numbered as in the SMILES, hydrogens last, ±0.004 eV)

N[C@@H]1CC[C@@H](c2ccc(C(F)(F)F)cc2)C1=O

{"conformer": "1", "shape": "H18-N1-C2-C3 154°; C4-C5-C6-C7 177°; C8-C9-C10-F11 87°", "energy_above_the_lowest_ev": 0.000}
{"conformer": "2", "shape": "H18-N1-C2-C3 58°; C4-C5-C6-C7 174°; C8-C9-C10-F11 -153°", "energy_above_the_lowest_ev": 0.011}
{"conformer": "3", "shape": "H18-N1-C2-C3 172°; C4-C5-C6-C7 6°; C8-C9-C10-F11 153°", "energy_above_the_lowest_ev": 0.064}
{"conformer": "4", "shape": "H18-N1-C2-C3 53°; C4-C5-C6-C7 -178°; C8-C9-C10-F11 150°", "energy_above_the_lowest_ev": 0.100}
{"conformer": "5", "shape": "H18-N1-C2-C3 171°; C4-C5-C6-C7 111°; C8-C9-C10-F11 89°", "energy_above_the_lowest_ev": 0.100}

N[C@@H]1CC[C@H](c2ccc(C(F)(F)F)cc2)C1=O

{"conformer": "1", "shape": "H18-N1-C2-C3 -67°; C4-C5-C6-C7 119°; C8-C9-C10-F11 144°", "energy_above_the_lowest_ev": 0.000}
{"conformer": "2", "shape": "H18-N1-C2-C3 174°; C4-C5-C6-C7 171°; C8-C9-C10-F11 91°", "energy_above_the_lowest_ev": 0.016}
{"conformer": "3", "shape": "H18-N1-C2-C3 152°; C4-C5-C6-C7 169°; C8-C9-C10-F11 151°", "energy_above_the_lowest_ev": 0.019}
{"conformer": "4", "shape": "H18-N1-C2-C3 55°; C4-C5-C6-C7 97°; C8-C9-C10-F11 32°", "energy_above_the_lowest_ev": 0.060}
{"conformer": "5", "shape": "H18-N1-C2-C3 171°; C4-C5-C6-C7 0°; C8-C9-C10-F11 93°", "energy_above_the_lowest_ev": 0.060}

COC(=O)[C@@H]1CO[C@@H]1CC1(C(=O)Nc2cnccn2)CCC1

{"conformer": "1", "shape": "C1-O2-C3-O4 0°; O2-C3-C5-C6 -4°; O7-C8-C9-C10 167°; C8-C9-C10-C11 157°; C9-C10-C11-O12 108°; hydrogen bond N13-H···O4 2.03 Å", "energy_above_the_lowest_ev": 0.000}
{"conformer": "2", "shape": "C1-O2-C3-O4 1°; O2-C3-C5-C6 -20°; O7-C8-C9-C10 58°; C8-C9-C10-C11 -105°; C9-C10-C11-O12 -121°; hydrogen bond N13-H···O7 1.84 Å", "energy_above_the_lowest_ev": 0.017}
{"conformer": "3", "shape": "C1-O2-C3-O4 1°; O2-C3-C5-C6 -173°; O7-C8-C9-C10 74°; C8-C9-C10-C11 -54°; C9-C10-C11-O12 113°", "energy_above_the_lowest_ev": 0.042}
{"conformer": "4", "shape": "C1-O2-C3-O4 -5°; O2-C3-C5-C6 44°; O7-C8-C9-C10 165°; C8-C9-C10-C11 69°; C9-C10-C11-O12 79°", "energy_above_the_lowest_ev": 0.056}

COC(=O)[C@@H]1CO[C@H]1CC1(C(=O)Nc2cnccn2)CCC1

{"conformer": "1", "shape": "C1-O2-C3-O4 -2°; O2-C3-C5-C6 168°; O7-C8-C9-C10 -176°; C8-C9-C10-C11 60°; C9-C10-C11-O12 83°", "energy_above_the_lowest_ev": 0.000}
{"conformer": "2", "shape": "C1-O2-C3-O4 -2°; O2-C3-C5-C6 174°; O7-C8-C9-C10 179°; C8-C9-C10-C11 62°; C9-C10-C11-O12 83°", "energy_above_the_lowest_ev": 0.007}
{"conformer": "3", "shape": "C1-O2-C3-O4 0°; O2-C3-C5-C6 170°; O7-C8-C9-C10 -57°; C8-C9-C10-C11 104°; C9-C10-C11-O12 124°; hydrogen bond N13-H···O7 1.83 Å", "energy_above_the_lowest_ev": 0.025}
{"conformer": "4", "shape": "C1-O2-C3-O4 0°; O2-C3-C5-C6 -87°; O7-C8-C9-C10 -51°; C8-C9-C10-C11 -54°; C9-C10-C11-O12 -97°; hydrogen bond N13-H···O7 2.10 Å", "energy_above_the_lowest_ev": 0.029}
{"conformer": "5", "shape": "C1-O2-C3-O4 -1°; O2-C3-C5-C6 43°; O7-C8-C9-C10 -55°; C8-C9-C10-C11 -52°; C9-C10-C11-O12 -95°; hydrogen bond N13-H···O7 2.19 Å", "energy_above_the_lowest_ev": 0.041}